Heats of reaction (computed, isolated molecules, 298.15 K, machine-learned potential, ±0.03 eV)

reaction: reaction enthalpy (eV)
- CCNS(=O)(=O)c1cccc(SC)c1 + ClCl → CCNS(=O)(=O)c1cc(Cl)cc(SC)c1 + Cl: -1.233
- CCNS(=O)(=O)c1cccc(SC)c1 + ClCl → CSc1cccc(S(=O)(=O)NCCCl)c1 + Cl: -1.239
- CCNS(=O)(=O)c1cccc(SC)c1 + O[N+](=O)[O-] → CCNS(=O)(=O)c1cc(SC)ccc1[N+](=O)[O-] + O: -1.096
- CCNS(=O)(=O)c1cccc(SC)c1 + ClCl → CSc1cccc(S(=O)(=O)NC(C)Cl)c1 + Cl: -1.408
- O=C(O)CC=C=COc1ccccc1 + C → C=C=COc1ccccc1 + CCC(=O)O: 0.175
- O=C(O)CC=C=COc1ccccc1 + ClCl → O=C(O)C(Cl)C=C=COc1ccccc1 + Cl: -1.070
- O=C(O)CC=C=COc1ccccc1 + BrBr → O=C(O)CC=C(Br)C(Br)Oc1ccccc1: -1.783
- O=C(O)CC=C=COc1ccccc1 + C=CC=C → O=C(O)CC1CC=CCC1=COc1ccccc1: -2.476
- C#CCC1CCCC1=O + CO → C#CCC1CCCC1(O)OC: -0.362
- C#CCC1CCCC1=O + ClCl → C#CCC1(Cl)CCCC1=O + Cl: -1.301
- C#CCC1CCCC1=O + C#N → C#CCC1CCCC1(O)C#N: -0.437
- C#CCC1CCCC1=O + NO → C#CCC1CCCC1=NO + O: -0.461
- NN1C=CNC=C1 + [H][H] → NN1C=CNCC1: -1.089
- NN1C=CNC=C1 + Br → NN1C=CNCC1Br: -0.837
- NN1C=CNC=C1 + O → NN1C=CNC(O)C1: -0.616
- NN1C=CNC=C1 + Br → NN1C=CNC(Br)C1: -0.739
- NC(=O)CC(=O)C(O)S + C#N → N#CC(O)(CC(N)=O)C(O)S: -0.595
- NC(=O)CC(=O)C(O)S + O → NC(=O)CC(O)(O)C(O)S: -0.540
- NC(=O)CC(=O)C(O)S + CO → COC(O)(CC(N)=O)C(O)S: -0.499
- NC(=O)CC(=O)C(O)S → NC(=O)CC(=O)C(=O)S + [H][H]: 0.580
- CCNC(=O)NCc1ccccc1 + ClCl → CC(Cl)NC(=O)NCc1ccccc1 + Cl: -1.422
- CCNC(=O)NCc1ccccc1 + ClCl → CCNC(=O)NC(Cl)c1ccccc1 + Cl: -1.309
- CCNC(=O)NCc1ccccc1 + O[N+](=O)[O-] → CCNC(=O)NCc1cccc([N+](=O)[O-])c1 + O: -1.350
- CCNC(=O)NCc1ccccc1 + O → CCN + O=C(O)NCc1ccccc1: 0.177
- NNc1cccc(N)c1 + O[N+](=O)[O-] → NNc1cc(N)ccc1[N+](=O)[O-] + O: -1.480
- NNc1cccc(N)c1 + O[N+](=O)[O-] → NNc1ccc([N+](=O)[O-])c(N)c1 + O: -1.503
- NNc1cccc(N)c1 + ClCl → NNc1cc(N)cc(Cl)c1 + Cl: -1.299
- NNc1cccc(N)c1 + ClCl → NNc1cc(N)ccc1Cl + Cl: -1.293
- C#CC1COCO1 + [H][H] → C=CC1COCO1: -1.874
- C#CC1COCO1 + C → C#C + CC1COCO1: 0.104
- C#CC1COCO1 + ClCl → C#CC1COC(Cl)O1 + Cl: -1.529
- C#CC1COCO1 + ClCl → C#CC1OCOC1Cl + Cl: -1.389